Computed enthalpies of isomers (isolated molecules, 298.15 K, ±1.1 kJ/mol)

**C11H23NSi**

isomer: enthalpy above the lowest of these (kJ/mol)
C[Si](C)(C)[C@H]1CCC[C@@H]2CCN[C@H]21: 18
C[Si](C)(C)[C@H]1CCC[C@@H]2CCN[C@@H]21: 4
C[Si](C)(C)[C@H]1CCC[C@H]2CCN[C@@H]21: 1
C[Si](C)(C)[C@H]1CCC[C@H]2CCN[C@H]21: 0

**C14H18F3N3O2**

O=C(N[C@H]1CCCC[C@@H](O)C[C@@H]1C(F)(F)F)c1cccnn1: 6
O=C(N[C@H]1CCCC[C@H](O)C[C@@H]1C(F)(F)F)c1cccnn1: 3
O=C(N[C@H]1CCCC[C@@H](O)C[C@H]1C(F)(F)F)c1cccnn1: 3
O=C(N[C@H]1CCCC[C@H](O)C[C@H]1C(F)(F)F)c1cccnn1: 0

**C10H13NO3S**

CO/C(COC(C)=O)=N\Cc1cccs1: 23
CO/C(COC(C)=O)=N/Cc1cccs1: 0

**C16H20**

C#CC[C@@H]1CC[C@H](Cc2ccccc2)CC1: 7
C#CC[C@@H]1CC[C@@H](Cc2ccccc2)CC1: 0